Calculated reaction energies (isolated molecules, 298.15 K, machine-learned potential, ±0.04 eV)

| reaction | type | reaction enthalpy (eV) |
| --- | --- | --- |
| Cc1cccc(C(=O)OCC(=O)O)c1 + ClCl = O=C(O)COC(=O)c1cccc(CCl)c1 + Cl | chlorination of a saturated carbon | -1.166 |
| Cc1cccc(C(=O)OCC(=O)O)c1 + ClCl = Cc1cccc(C(=O)OCC(=O)O)c1Cl + Cl | chlorination of the aromatic ring | -1.069 |
| Cc1cccc(C(=O)OCC(C)(C)C)c1 + C = CC(C)(C)C + COC(=O)c1cccc(C)c1 | exchange of groups with methane | 0.240 |
| Cc1cccc(C(=O)OCC(C)(C)C)c1 + ClCl = CC(C)(C)COC(=O)c1cccc(CCl)c1 + Cl | chlorination of a saturated carbon | -1.168 |
| Cc1cccc(C(=O)OCC(C)C)c1 + C = CC(C)C + COC(=O)c1cccc(C)c1 | exchange of groups with methane | 0.241 |
| Cc1cccc(C(=O)OCC(C)C)c1 + O[N+](=O)[O-] = Cc1cccc(C(=O)OCC(C)C)c1[N+](=O)[O-] + O | nitration of the aromatic ring with nitric acid | -1.076 |
| Cc1cccc(C(=O)OCC(N)=O)c1 + O[N+](=O)[O-] = Cc1cccc(C(=O)OCC(N)=O)c1[N+](=O)[O-] + O | nitration of the aromatic ring with nitric acid | -1.127 |
| Cc1cccc(C(=O)OCC(N)=O)c1 + O = Cc1cccc(C(=O)O)c1 + NC(=O)CO | hydrolysis of the C(=O)-O bond | 0.066 |